Calculated deprotonation enthalpies (gas phase, 298.15 K, machine-learned potential, ±0.03 eV)

Nc1ccc2ccc(C3CC3)cc2n1:

ion formed: atom | deprotonation enthalpy (eV)
[NH-]c1ccc2ccc(C3CC3)cc2n1: N | 15.421

Nc1ccc2ccc(C3CC3)nc2c1:

[NH-]c1ccc2ccc(C3CC3)nc2c1: N | 15.534